Calculated conformers (isolated molecules, atoms numbered as in the SMILES, hydrogens last, ±0.4 kJ/mol)

COC(=O)CSc1nc(C(F)(F)Cc2cccs2)n[nH]1:

| conformer | shape | relative energy (kJ/mol) |
| --- | --- | --- |
| 1 | C1-O2-C3-O4 -2°; O2-C3-C5-S6 -98°; C3-C5-S6-C7 -81°; C5-S6-C7-N8 -150°; N8-C9-C10-F11 68°; hydrogen bond N20-H···O4 1.93 Å | 0.00 |
| 2 | C1-O2-C3-O4 -1°; O2-C3-C5-S6 -176°; C3-C5-S6-C7 67°; C5-S6-C7-N8 87°; N8-C9-C10-F11 24° | 2.20 |
| 3 | C1-O2-C3-O4 2°; O2-C3-C5-S6 97°; C3-C5-S6-C7 81°; C5-S6-C7-N8 151°; N8-C9-C10-F11 29°; hydrogen bond N20-H···O4 1.92 Å | 3.36 |
| 4 | C1-O2-C3-O4 3°; O2-C3-C5-S6 96°; C3-C5-S6-C7 81°; C5-S6-C7-N8 150°; N8-C9-C10-F11 87°; hydrogen bond N20-H···O4 1.92 Å | 3.53 |
| 5 | C1-O2-C3-O4 -3°; O2-C3-C5-S6 -154°; C3-C5-S6-C7 65°; C5-S6-C7-N8 -2°; N8-C9-C10-F11 171° | 6.95 |

NC1(CNC2(C=O)CCC2)CCCC1:

| conformer | shape | relative energy (kJ/mol) |
| --- | --- | --- |
| 1 | H15-N1-C2-C3 -66°; N1-C2-C3-N4 57°; C2-C3-N4-C5 172°; C3-N4-C5-C6 -74°; N4-C5-C6-O7 143° | 0.00 |
| 2 | H15-N1-C2-C3 56°; N1-C2-C3-N4 -62°; C2-C3-N4-C5 161°; C3-N4-C5-C6 62°; N4-C5-C6-O7 15° | 0.22 |
| 3 | H15-N1-C2-C3 61°; N1-C2-C3-N4 178°; C2-C3-N4-C5 171°; C3-N4-C5-C6 -74°; N4-C5-C6-O7 143° | 1.10 |
| 4 | H15-N1-C2-C3 -54°; N1-C2-C3-N4 178°; C2-C3-N4-C5 157°; C3-N4-C5-C6 62°; N4-C5-C6-O7 16° | 4.58 |

CC/C=C(/O)CCC:

| conformer | shape | relative energy (kJ/mol) |
| --- | --- | --- |
| 1 | C1-C2-C3-C4 -118°; C3-C4-O5-H15 -2°; C3-C4-C6-C7 111°; C4-C6-C7-C8 -65° | 0.00 |
| 2 | C1-C2-C3-C4 110°; C3-C4-O5-H15 -2°; C3-C4-C6-C7 110°; C4-C6-C7-C8 -66° | 0.59 |
| 3 | C1-C2-C3-C4 116°; C3-C4-O5-H15 -3°; C3-C4-C6-C7 102°; C4-C6-C7-C8 178° | 1.42 |
| 4 | C1-C2-C3-C4 -113°; C3-C4-O5-H15 -3°; C3-C4-C6-C7 103°; C4-C6-C7-C8 176° | 1.48 |
| 5 | C1-C2-C3-C4 105°; C3-C4-O5-H15 -3°; C3-C4-C6-C7 102°; C4-C6-C7-C8 177° | 1.51 |